Conformers, computed (gas phase, atoms numbered as in the SMILES, hydrogens last, machine-learned potential, ±0.4 kJ/mol)

COCC(=N)OCSC

{"conformer": "1", "shape": "C1-O2-C3-C4 80°; O2-C3-C4-N5 13°; C3-C4-O6-C7 178°; C4-O6-C7-S8 -83°; O6-C7-S8-C9 -73°", "energy_above_the_lowest_kj_per_mol": 0.0}
{"conformer": "2", "shape": "C1-O2-C3-C4 179°; O2-C3-C4-N5 -2°; C3-C4-O6-C7 179°; C4-O6-C7-S8 -91°; O6-C7-S8-C9 92°; hydrogen bond N5-H···O2 2.21 Å", "energy_above_the_lowest_kj_per_mol": 0.5}
{"conformer": "3", "shape": "C1-O2-C3-C4 179°; O2-C3-C4-N5 -1°; C3-C4-O6-C7 -179°; C4-O6-C7-S8 180°; O6-C7-S8-C9 -69°; hydrogen bond N5-H···O2 2.23 Å", "energy_above_the_lowest_kj_per_mol": 1.1}
{"conformer": "4", "shape": "C1-O2-C3-C4 82°; O2-C3-C4-N5 13°; C3-C4-O6-C7 -176°; C4-O6-C7-S8 -178°; O6-C7-S8-C9 -69°", "energy_above_the_lowest_kj_per_mol": 2.0}
{"conformer": "5", "shape": "C1-O2-C3-C4 81°; O2-C3-C4-N5 14°; C3-C4-O6-C7 -177°; C4-O6-C7-S8 180°; O6-C7-S8-C9 70°", "energy_above_the_lowest_kj_per_mol": 2.2}

CB(C)CN

{"conformer": "1", "shape": "C1-B2-C4-N5 175°; B2-C4-N5-H14 171°", "energy_above_the_lowest_kj_per_mol": 0.0}
{"conformer": "2", "shape": "C1-B2-C4-N5 7°; B2-C4-N5-H14 -55°", "energy_above_the_lowest_kj_per_mol": 2.8}
{"conformer": "3", "shape": "C1-B2-C4-N5 0°; B2-C4-N5-H14 58°", "energy_above_the_lowest_kj_per_mol": 7.4}
{"conformer": "4", "shape": "C1-B2-C4-N5 0°; B2-C4-N5-H14 57°", "energy_above_the_lowest_kj_per_mol": 10.8}

15
CB(C)CN conformer 1, 0.0 kJ/mol
C 1.4675 0.2293 1.2426
B 0.3033 0.2049 0.1924
C 0.1702 1.3314 -0.8867
C -0.7102 -0.9929 0.2239
N -1.8394 -0.9020 -0.7026
H 1.3193 1.0908 1.9023
H 1.5443 -0.6612 1.8655
H 2.4302 0.4030 0.7555
H 0.8063 2.1985 -0.7167
H 0.4549 0.9071 -1.8578
H -0.8661 1.6532 -1.0026
H -0.1086 -1.9107 0.1096
H -1.0990 -1.0532 1.2474
H -2.3597 -1.7678 -0.7295
H -1.5132 -0.7304 -1.6436

15
CB(C)CN conformer 2, 2.8 kJ/mol
C -0.5560 -1.3673 -0.7020
B -0.0928 0.0911 -0.3645
C -0.1336 1.1982 -1.4781
C 0.4601 0.5028 1.0460
N 0.6660 -0.5834 2.0047
H -1.5318 -1.3743 -1.1920
H -0.5696 -2.0606 0.1361
H 0.1419 -1.7730 -1.4430
H -0.9890 1.1064 -2.1474
H -0.0899 2.2171 -1.0935
H 0.7548 1.0606 -2.1054
H -0.2101 1.3012 1.4099
H 1.4168 1.0118 0.8843
H -0.1866 -1.1107 2.1322
H 0.9197 -0.2201 2.9128

15
CB(C)CN conformer 3, 7.4 kJ/mol
C 1.1161 -1.0551 0.2478
B 0.1760 0.0532 -0.3401
C 0.4407 0.6524 -1.7648
C -1.0530 0.5840 0.4868
N -1.3530 0.0581 1.8286
H 1.9408 -1.3433 -0.4016
H 1.5301 -0.7299 1.2071
H 0.5349 -1.9520 0.4837
H 0.4314 -0.1507 -2.5077
H -0.2633 1.4211 -2.0811
H 1.4511 1.0692 -1.8093
H -0.9578 1.6745 0.5634
H -1.9505 0.4654 -0.1331
H -0.5571 0.1971 2.4378
H -1.4867 -0.9439 1.7826

15
CB(C)CN conformer 4, 10.8 kJ/mol
C -0.0285 -1.5202 -0.4179
B 0.0747 0.0430 -0.3955
C 0.3788 0.8925 -1.6820
C -0.1257 0.8259 0.9602
N -0.4040 0.1019 2.2131
H -0.9984 -1.8395 -0.0242
H 0.7045 -1.9498 0.2728
H 0.1139 -1.9751 -1.3956
H 0.5131 0.3086 -2.5904
H -0.4237 1.6148 -1.8568
H 1.2772 1.4973 -1.5296
H -0.9262 1.5612 0.8155
H 0.7567 1.4551 1.1272
H 0.3341 -0.5664 2.3937
H -1.2464 -0.4493 2.1097

C(=C/c1cccs1)/c1ccncc1

{"conformer": "1", "shape": "C1-C2-C3-C4 179°; C2-C1-C8-C9 103°", "energy_above_the_lowest_kj_per_mol": 0.0}
{"conformer": "2", "shape": "C1-C2-C3-C4 29°; C2-C1-C8-C9 47°", "energy_above_the_lowest_kj_per_mol": 1.1}